Computed bond dissociation enthalpies (isolated molecules, 298.15 K, some bonds left out, ±0.6 kcal/mol)

C#Cc1cccc(C(=O)O)c1N

bond: radicals formed; bond dissociation enthalpy (kcal/mol)
- C-C: [C]#C + Nc1[c]cccc1C(=O)O; 142.8
- C-H: [C]#Cc1cccc(C(=O)O)c1N + [H] (hydrogen atom); 124.9
- C-H: C#Cc1c[c]cc(C(=O)O)c1N + [H] (hydrogen atom); 114.4
- C-H: C#Cc1[c]ccc(C(=O)O)c1N + [H] (hydrogen atom); 113.5
- C-H: C#Cc1cc[c]c(C(=O)O)c1N + [H] (hydrogen atom); 113.3
- C-N: C#Cc1[c]c(C(=O)O)ccc1 + [NH2] (amino radical); 112.7
- C-C: C#Cc1ccc[c]c1N + O=[C]O; 111.1
- O-H: C#Cc1cccc(C([O])=O)c1N + [H] (hydrogen atom); 110.8
- C-O: C#Cc1cccc([C]=O)c1N + [OH] (hydroxyl radical); 109.2
- N-H: C#Cc1cccc(C(=O)O)c1[NH] + [H] (hydrogen atom); 99.1

C#Cc1cccc(C(=O)Oc2nncnc2C=C)c1

- C-C: [C]#C + C=Cc1ncnnc1OC(=O)c1c[c]ccc1; 139.6
- C-H: [C]#Cc1cccc(C(=O)Oc2nncnc2C=C)c1 + [H] (hydrogen atom); 131.9
- C-H: C#Cc1[c]c(C(=O)Oc2nncnc2C=C)ccc1 + [H] (hydrogen atom); 115.2
- C-H: C#Cc1cc[c]c(C(=O)Oc2nncnc2C=C)c1 + [H] (hydrogen atom); 114.3
- C-H: C#Cc1[c]ccc(C(=O)Oc2nncnc2C=C)c1 + [H] (hydrogen atom); 114.2
- C-H: C#Cc1c[c]cc(C(=O)Oc2nncnc2C=C)c1 + [H] (hydrogen atom); 113.5
- C-H: [CH]=Cc1ncnnc1OC(=O)c1cccc(C#C)c1 + [H] (hydrogen atom); 113.0
- C-C: C#Cc1cccc(C(=O)Oc2[c]ncnn2)c1 + [CH]=C (vinyl radical); 112.1
- C-H: C#Cc1cccc(C(=O)Oc2nn[c]nc2C=C)c1 + [H] (hydrogen atom); 111.0
- C-H: C#Cc1cccc(C(=O)Oc2nncnc2[C]=C)c1 + [H] (hydrogen atom); 104.9
- C-O: C#Cc1cccc(C([O])=O)c1 + C=Cc1[c]nncn1; 97.1
- C-O: C#Cc1cccc([C]=O)c1 + C=Cc1ncnnc1[O]; 76.5

C#Cc1cccc(C(C)(C)C)c1C(C)C

- C-C: [C]#C + CC(C)c1[c]cccc1C(C)(C)C; 135.2
- C-H: [C]#Cc1cccc(C(C)(C)C)c1C(C)C + [H] (hydrogen atom); 129.1
- C-H: C#Cc1[c]ccc(C(C)(C)C)c1C(C)C + [H] (hydrogen atom); 113.7
- C-H: C#Cc1c[c]cc(C(C)(C)C)c1C(C)C + [H] (hydrogen atom); 112.8
- C-H: C#Cc1cc[c]c(C(C)(C)C)c1C(C)C + [H] (hydrogen atom); 109.1
- C-H: C#Cc1cccc(C(C)(C)C)c1C([CH2])C + [H] (hydrogen atom); 100.5
- C-H: C#Cc1cccc(C([CH2])(C)C)c1C(C)C + [H] (hydrogen atom); 98.9
- C-C: C#Cc1[c]c(C(C)(C)C)ccc1 + C[CH]C (isopropyl radical); 91.4
- C-H: C#Cc1cccc(C(C)(C)C)c1[C](C)C + [H] (hydrogen atom); 90.6
- C-C: C#Cc1ccc[c]c1C(C)C + C[C](C)C (tert-butyl radical); 88.5
- C-C: C#Cc1cccc(C(C)(C)C)c1[CH]C + [CH3] (methyl radical); 77.5
- C-C: C#Cc1cccc([C](C)C)c1C(C)C + [CH3] (methyl radical); 75.3